Geometry, calculated (isolated molecules, Å, at the energy minimum)

18
C6H8F3N
H -0.1704 2.3523 1.2947
C -1.7700 -0.1295 -0.2535
H -0.2239 2.0424 -0.4529
C -0.7587 1.9009 0.4977
F 1.3963 -0.2235 -2.1917
H -1.9762 -1.1682 -0.0016
H -2.7183 0.3964 -0.3415
F 2.3450 -2.0486 -1.5475
H -1.7129 2.4213 0.4394
H 0.7785 0.3218 1.8827
C 1.0806 -0.8724 0.0152
N -0.9887 0.4963 0.7951
F 3.0989 -0.1454 -0.8750
H -1.2672 -0.1047 -1.2313
C 1.9826 -0.8266 -1.1506
C 0.2554 -0.1640 1.0653
C 0.4429 -1.6279 0.8590
H 0.2063 -2.6206 1.1965
SMILES: CN(C)[C@H]1C=C1C(F)(F)F

16
C5H8O2S
H -1.5096 -1.7571 2.9533
C -1.4219 -1.1385 0.9284
C 0.9509 1.2491 -1.7313
C -0.8478 -1.1843 2.3125
H 0.1437 -1.6345 2.2858
H -0.5105 -0.9977 -0.9936
O -2.4482 -1.6955 0.6141
H -1.3412 0.4729 -0.4608
C 1.2598 0.9184 -0.4723
C -0.6895 -0.3436 -0.1371
H 2.4046 1.5518 -3.5546
O 0.5276 0.1618 0.3750
H 0.0440 0.9232 -2.2165
H 2.1710 1.2619 -0.0049
H -0.7195 -0.1730 2.6955
S 1.9864 2.3849 -2.5935
SMILES: CC(=O)CO/C=C/S

16
C5H8O2S
C 0.0571 -1.2175 0.9617
H 0.7201 -1.4256 1.8008
O 0.8722 -0.7110 -0.0783
H 0.1825 0.0762 -3.2326
S 1.8820 1.3662 -2.1051
H 2.2394 1.0388 -0.8588
O -1.9546 -0.6627 2.0604
C 0.6470 0.1384 -2.2613
H -0.5030 -1.4509 -1.4634
C 0.2680 -0.7073 -1.3027
H -1.5806 1.8000 1.6183
H 0.1837 1.5304 1.5254
H -0.7818 1.3907 0.0744
C -1.0073 -0.2372 1.4402
H -0.4328 -2.1481 0.6700
C -0.7920 1.2197 1.1511
SMILES: CC(=O)CO/C=C\S